**Computed enthalpies of isomers (gas phase, 298.15 K, ±0.03 eV)**

C13H14O3:

| isomer | relative enthalpy (eV) |
| --- | --- |
| COC(=O)c1cc2ccc(C(C)C)cc2o1 | 0.474 |
| COCc1ccc(-c2ccc(OC)cc2)o1 | 2.015 |
| CC(C)(C)c1ccc2cc(C(=O)O)oc2c1 | 0.000 |
| CC(=O)C/C=C\c1cccc(OC(C)=O)c1 | 0.690 |
| COc1ccc(-c2ccc(CCO)o2)cc1 | 1.479 |
| COC(=O)c1cccc(/C=C/CC(C)=O)c1 | 0.710 |

C11H16FNO2S:

| isomer | relative enthalpy (eV) |
| --- | --- |
| CC(C)(C)c1cccc(S(=O)(=O)NCF)c1 | 0.000 |
| CS[C@]1([C@@H](O)c2cnco2)CCCC[C@H]1F | 0.329 |
| CC(C)(C)CNS(=O)(=O)c1cccc(F)c1 | 0.080 |